# Reaction energies (computed, isolated molecules, 298.15 K, ±3 kJ/mol)

| reaction | type | heat of reaction (kJ/mol) |
| --- | --- | --- |
| C=CCC(=O)N(C)COC + C (methane) → C=CCC (1-butene) + COCN(C)C=O | exchange of groups with methane | 22.5 |
| C=CCC(=O)N(C)COC + BrBr (bromine) → COCN(C)C(=O)CC(Br)CBr | addition of bromine to the C=C bond | -123.5 |
| C=CCC(=O)N(C)COC + Br (hydrogen bromide) → COCN(C)C(=O)CCCBr | addition of hydrogen bromide to the C=C bond | -81.6 |
| C=CCC(=O)N(C)COC + O (water) → COCN(C)C(=O)CCCO | addition of water to the C=C bond | -48.1 |
| C=CCC(=O)N(C)COC(C)=O + O (water) → CC(=O)OCN(C)C(=O)CC(C)O | addition of water to the C=C bond | -69.3 |
| C=CCC(=O)N(C)COC(C)=O + C=CC=C (1,3-butadiene) → CC(=O)OCN(C)C(=O)CC1CC=CCC1 | Diels-Alder reaction with 1,3-butadiene | -174.0 |
| C=CCC(=O)N(C)COC(C)=O + O (water) → C=CCC(=O)O + CNCOC(C)=O | hydrolysis of the C(=O)-N bond | 6.7 |
| C=CCC(=O)N(C)COC(C)=O + [H][H] (hydrogen) → CCCC(=O)N(C)COC(C)=O | hydrogenation of the C=C bond | -131.0 |
| C=CCC(=O)N(C)CS + Cl (hydrogen chloride) → CC(Cl)CC(=O)N(C)CS | addition of hydrogen chloride to the C=C bond | -75.6 |
| C=CCC(=O)N(C)CS + O (water) → CC(O)CC(=O)N(C)CS | addition of water to the C=C bond | -67.3 |
| C=CCC(=O)N(C)CS + ClCl (chlorine) → C=CCC(=O)N(C)C(S)Cl + Cl (hydrogen chloride) | chlorination of a saturated carbon | -109.3 |
| C=CCC(=O)N(C)CS + BrBr (bromine) → CN(CS)C(=O)CC(Br)CBr | addition of bromine to the C=C bond | -125.2 |